Electron affinities of radicals, calculated (isolated molecules, 298.15 K, ±0.03 eV)

radical                                 anion                                    electron affinity (eV)
[NH]S(=O)(=O)C(F)(F)c1nnc(CC(O)O)[nH]1  [NH-]S(=O)(=O)C(F)(F)c1nnc(CC(O)O)[nH]1  4.578
NS(=O)(=O)C(F)(F)C1=NN=C(CC(O)O)[N]1    NS(=O)(=O)C(F)(F)c1nnc(CC(O)O)[n-]1      4.322